Bond strengths of NCc1cccc(CCBr)c1, calculated (gas phase, 298.15 K, ±0.5 kcal/mol)

{"bond": "C-H", "radicals_formed": "NCc1cc[c]c(CCBr)c1 + hydrogen atom ([H])", "bond_dissociation_enthalpy_kcal_per_mol": 112.9}
{"bond": "C-H", "radicals_formed": "NCc1[c]ccc(CCBr)c1 + hydrogen atom ([H])", "bond_dissociation_enthalpy_kcal_per_mol": 112.8}
{"bond": "C-H", "radicals_formed": "NCc1[c]c(CCBr)ccc1 + hydrogen atom ([H])", "bond_dissociation_enthalpy_kcal_per_mol": 112.7}
{"bond": "C-H", "radicals_formed": "NCc1c[c]cc(CCBr)c1 + hydrogen atom ([H])", "bond_dissociation_enthalpy_kcal_per_mol": 112.5}
{"bond": "C-C", "radicals_formed": "NCc1c[c]ccc1 + [CH2]CBr", "bond_dissociation_enthalpy_kcal_per_mol": 100.9}
{"bond": "N-H", "radicals_formed": "[NH]Cc1cccc(CCBr)c1 + hydrogen atom ([H])", "bond_dissociation_enthalpy_kcal_per_mol": 100.1}
{"bond": "C-H", "radicals_formed": "NCc1cccc(C[CH]Br)c1 + hydrogen atom ([H])", "bond_dissociation_enthalpy_kcal_per_mol": 99.3}
{"bond": "C-C", "radicals_formed": "[CH2]N + BrCCc1c[c]ccc1", "bond_dissociation_enthalpy_kcal_per_mol": 95.3}
{"bond": "C-H", "radicals_formed": "NCc1cccc([CH]CBr)c1 + hydrogen atom ([H])", "bond_dissociation_enthalpy_kcal_per_mol": 86.7}
{"bond": "C-H", "radicals_formed": "N[CH]c1cccc(CCBr)c1 + hydrogen atom ([H])", "bond_dissociation_enthalpy_kcal_per_mol": 80.1}
{"bond": "C-C", "radicals_formed": "[CH2]c1cccc(CN)c1 + [CH2]Br", "bond_dissociation_enthalpy_kcal_per_mol": 78.1}
{"bond": "C-N", "radicals_formed": "amino radical ([NH2]) + [CH2]c1cccc(CCBr)c1", "bond_dissociation_enthalpy_kcal_per_mol": 73.3}
{"bond": "C-Br", "radicals_formed": "[CH2]Cc1cccc(CN)c1 + bromine atom ([Br])", "bond_dissociation_enthalpy_kcal_per_mol": 71.9}